Bonds broken and formed, calculated (isolated molecules, 298.15 K, bond dissociation enthalpies in kcal/mol, machine-learned potential, ±0.5 kcal/mol):

CP(C)C1=CCC1 + hydrogen ([H][H]) → C1=CCC1 + CPC
Broken: C-P in CP(C)C1=CCC1 86.9, H-H in hydrogen ([H][H]) 104.1
Formed: C-H in C1=CCC1 111.5, P-H in CPC 80.1
ΔH = 191.0 - 191.6 = -0.6 kcal/mol

CC(C)(C)c1ccnc([N+](=O)[O-])c1 + hydrogen bromide (Br) → O=[N+]([O-])c1cc(Br)ccn1 + isobutane (CC(C)C)
Broken: C-C in CC(C)(C)c1ccnc([N+](=O)[O-])c1 100.7, Br-H in hydrogen bromide (Br) 87.2
Formed: C-Br in O=[N+]([O-])c1cc(Br)ccn1 80.9, C-H in isobutane (CC(C)C) 96.8
ΔH = 187.9 - 177.7 = 10.2 kcal/mol